A relaxed molecule: calculated positions (Å); atoms in the order of the SMILES, hydrogens last

17
C5H10O2
C -0.302 -2.622 -0.024
C -0.687 -1.533 0.645
C -0.833 -0.178 0.029
C 0.303 0.745 0.460
O 1.565 0.217 0.072
C 0.218 2.112 -0.190
O 0.312 2.027 -1.596
H -0.124 -2.584 -1.092
H -0.177 -3.574 0.470
H -0.862 -1.607 1.713
H -0.828 -0.250 -1.058
H -1.779 0.276 0.333
H 0.274 0.877 1.548
H 1.544 -0.735 0.212
H -0.741 2.573 0.041
H 1.014 2.744 0.215
H 1.105 1.514 -1.778

Bonds of each atom but hydrogen, with their lengths:
C1: C2 1.335, H8 1.083, H9 1.080
C2: C1 1.335, C3 1.496, H10 1.085
C3: C2 1.496, C4 1.526, H11 1.089, H12 1.092
C4: C3 1.526, O5 1.422, C6 1.516, H13 1.096
O5: C4 1.422, H14 0.962
C6: C4 1.516, O7 1.412, H15 1.089, H16 1.094
O7: C6 1.412, H17 0.962

Double bond: C1=C2

SMILES: C=CC[C@@H](O)CO